**Calculated heats of reaction (gas phase, 298.15 K, from a machine-learned potential, ±0.6 kcal/mol)**

reaction: reaction enthalpy (kcal/mol), Gibbs energy of reaction (kcal/mol)
C=CCS(=O)(=O)O + hydrogen chloride (Cl) -> O=S(=O)(O)CCCCl: -15.0, -3.9
C=CCS(=O)(=O)O + 1,3-butadiene (C=CC=C) -> O=S(=O)(O)CC1CC=CCC1: -39.6, -24.4
C=CCS(=O)(=O)O + hydrogen chloride (Cl) -> CC(Cl)CS(=O)(=O)O: -16.8, -5.5
C=CCS(=O)(=O)O + methane (C) -> propene (C=CC) + CS(=O)(=O)O: 2.7, 0.7
C=CCS(=O)(=O)O + methane (C) -> ethylene (C=C) + CCS(=O)(=O)O: 4.4, 3.5
C=CCS(=O)(=O)O + water (O) -> O=S(=O)(O)CCCO: -14.0, -1.3
C=CCS(=O)(=O)O + chlorine (ClCl) -> C=CC(Cl)S(=O)(=O)O + hydrogen chloride (Cl): -24.0, -23.4
C=CCS(=O)(=O)O + water (O) -> CC(O)CS(=O)(=O)O: -15.2, -3.0
ONc1cccnn1 + chlorine (ClCl) -> ONc1nnccc1Cl + hydrogen chloride (Cl): -27.4, -26.6
ONc1cccnn1 + nitric acid (O[N+](=O)[O-]) -> O=[N+]([O-])c1ccnnc1NO + water (O): -25.6, -23.8
ONc1cccnn1 + nitric acid (O[N+](=O)[O-]) -> O=[N+]([O-])c1cnnc(NO)c1 + water (O): -25.9, -24.6
ONc1cccnn1 + chlorine (ClCl) -> ONc1ccc(Cl)nn1 + hydrogen chloride (Cl): -28.7, -28.3
CC(=O)CN[N+](=O)[O-] + hydrogen ([H][H]) -> CC(O)CN[N+](=O)[O-]: -15.9, -6.9
CC(=O)CN[N+](=O)[O-] + hydroxylamine (NO) -> CC(CN[N+](=O)[O-])=NO + water (O): -10.9, -8.7
CC(=O)CN[N+](=O)[O-] + chlorine (ClCl) -> CC(=O)C(Cl)N[N+](=O)[O-] + hydrogen chloride (Cl): -27.1, -26.5
CC(=O)CN[N+](=O)[O-] + methane (C) -> acetone (CC(C)=O) + CN[N+](=O)[O-]: 3.4, 1.1
CC(=O)CN[N+](=O)[O-] + water (O) -> CC(O)(O)CN[N+](=O)[O-]: -6.8, 5.3
CC(=O)CN[N+](=O)[O-] + methanol (CO) -> COC(C)(O)CN[N+](=O)[O-]: -10.5, 3.1
CC(=O)CN[N+](=O)[O-] + methane (C) -> acetaldehyde (CC=O) + CCN[N+](=O)[O-]: 8.5, 6.7
CC(=O)CN[N+](=O)[O-] + methylamine (CN) -> CN=C(C)CN[N+](=O)[O-] + water (O): -2.0, -1.3
C=CC(C)C + hydrogen ([H][H]) -> CCC(C)C: -29.9, -21.1
C=CC(C)C + hydrogen chloride (Cl) -> CC(C)C(C)Cl: -17.6, -6.6
C=CC(C)C + 1,3-butadiene (C=CC=C) -> CC(C)C1CC=CCC1: -38.2, -23.4
C=CC(C)C + bromine (BrBr) -> CC(C)C(Br)CBr: -30.0, -18.6
C=CC(C)C + hydrogen chloride (Cl) -> CC(C)CCCl: -14.9, -4.2
C=CC(C)C + methane (C) -> propene (C=CC) + propane (CCC): 3.9, 2.3
C=CC(C)C + chlorine (ClCl) -> C=CC(C)(C)Cl + hydrogen chloride (Cl): -32.2, -31.1
C=CC(C)C + hydrogen bromide (Br) -> CC(C)CCBr: -17.1, -6.3
C=COC(=O)CCF + hydrogen bromide (Br) -> CC(Br)OC(=O)CCF: -18.8, -7.4
C=COC(=O)CCF + bromine (BrBr) -> O=C(CCF)OC(Br)CBr: -27.3, -15.7
C=COC(=O)CCF + water (O) -> CC(O)OC(=O)CCF: -21.0, -8.7
C=COC(=O)CCF + 1,3-butadiene (C=CC=C) -> O=C(CCF)OC1CC=CCC1: -42.2, -26.7
C=COC(=O)CCF + hydrogen ([H][H]) -> CCOC(=O)CCF: -31.0, -22.0
C=COC(=O)CCF + hydrogen chloride (Cl) -> CC(Cl)OC(=O)CCF: -17.6, -6.2
C=COC(=O)CCF + water (O) -> O=C(CCF)OCCO: -9.1, 3.0
C=COC(=O)CCF + chlorine (ClCl) -> C=COC(=O)CC(F)Cl + hydrogen chloride (Cl): -30.2, -29.3